Conformers, computed (gas phase, atoms numbered as in the SMILES, hydrogens last, ±0.4 kJ/mol)

CN(C)/C=C/C(=O)OCC1CCC1

| conformer | shape | ΔE (kJ/mol) |
| --- | --- | --- |
| 1 | C1-N2-C4-C5 -160°; C4-C5-C6-O7 0°; C5-C6-O8-C9 179°; C6-O8-C9-C10 -84°; O8-C9-C10-C11 -170° | 0.0 |
| 2 | C1-N2-C4-C5 160°; C4-C5-C6-O7 1°; C5-C6-O8-C9 180°; C6-O8-C9-C10 -81°; O8-C9-C10-C11 -64° | 0.0 |
| 3 | C1-N2-C4-C5 7°; C4-C5-C6-O7 -2°; C5-C6-O8-C9 -179°; C6-O8-C9-C10 180°; O8-C9-C10-C11 70° | 0.3 |
| 4 | C1-N2-C4-C5 -161°; C4-C5-C6-O7 0°; C5-C6-O8-C9 178°; C6-O8-C9-C10 -99°; O8-C9-C10-C11 53° | 0.4 |
| 5 | C1-N2-C4-C5 160°; C4-C5-C6-O7 0°; C5-C6-O8-C9 -178°; C6-O8-C9-C10 97°; O8-C9-C10-C11 -71° | 0.8 |

CN(C)/C=C\C(=O)OCC1CCC1

| conformer | shape | ΔE (kJ/mol) |
| --- | --- | --- |
| 1 | C1-N2-C4-C5 -164°; C4-C5-C6-O7 11°; C5-C6-O8-C9 -175°; C6-O8-C9-C10 174°; O8-C9-C10-C11 53° | 0.0 |
| 2 | C1-N2-C4-C5 166°; C4-C5-C6-O7 -13°; C5-C6-O8-C9 176°; C6-O8-C9-C10 83°; O8-C9-C10-C11 64° | 0.3 |
| 3 | C1-N2-C4-C5 -163°; C4-C5-C6-O7 12°; C5-C6-O8-C9 -175°; C6-O8-C9-C10 174°; O8-C9-C10-C11 -70° | 0.4 |
| 4 | C1-N2-C4-C5 164°; C4-C5-C6-O7 -13°; C5-C6-O8-C9 176°; C6-O8-C9-C10 180°; O8-C9-C10-C11 -68° | 0.4 |

CC(=O)[C@H]1CC[C@H](c2ccncc2)C1

| conformer | shape | ΔE (kJ/mol) |
| --- | --- | --- |
| 1 | C1-C2-C4-C5 77°; C6-C7-C8-C9 -54° | 0.0 |
| 2 | C1-C2-C4-C5 157°; C6-C7-C8-C9 -57° | 0.2 |
| 3 | C1-C2-C4-C5 156°; C6-C7-C8-C9 172° | 2.5 |
| 4 | C1-C2-C4-C5 75°; C6-C7-C8-C9 -50° | 3.2 |

CC(C)(C)c1cccc(NS(=O)(=O)c2cccnc2)c1

| conformer | shape | ΔE (kJ/mol) |
| --- | --- | --- |
| 1 | C1-C2-C5-C6 -1°; C8-C9-N10-S11 -118°; C9-N10-S11-O12 168°; N10-S11-C14-C15 -86° | 0.0 |
| 2 | C1-C2-C5-C6 -124°; C8-C9-N10-S11 -74°; C9-N10-S11-O12 62°; N10-S11-C14-C15 90° | 0.1 |
| 3 | C1-C2-C5-C6 -180°; C8-C9-N10-S11 -77°; C9-N10-S11-O12 -170°; N10-S11-C14-C15 -97° | 0.8 |
| 4 | C1-C2-C5-C6 -178°; C8-C9-N10-S11 -115°; C9-N10-S11-O12 169°; N10-S11-C14-C15 -87° | 1.0 |
| 5 | C1-C2-C5-C6 -62°; C8-C9-N10-S11 116°; C9-N10-S11-O12 -168°; N10-S11-C14-C15 -91° | 1.7 |

C[P@](C[C@H](O)N1CCCCC1)NS(=O)(=O)[C@H]1C[C@]1(C)F

| conformer | shape | ΔE (kJ/mol) |
| --- | --- | --- |
| 1 | C1-P2-C3-C4 -38°; P2-C3-C4-O5 -50°; C3-C4-O5-H27 -82°; C3-C4-N6-C7 -167°; C1-P2-N12-S13 -169°; C4 on N6 equatorial; hydrogen bond N12-H···O5 2.15 Å | 0.0 |
| 2 | C1-P2-C3-C4 67°; P2-C3-C4-O5 165°; C3-C4-O5-H27 166°; C3-C4-N6-C7 -162°; C1-P2-N12-S13 -164°; C4 on N6 axial | 10.4 |
| 3 | C1-P2-C3-C4 99°; P2-C3-C4-O5 66°; C3-C4-O5-H27 159°; C3-C4-N6-C7 -73°; C1-P2-N12-S13 50°; C4 on N6 equatorial | 10.7 |
| 4 | C1-P2-C3-C4 -39°; P2-C3-C4-O5 -56°; C3-C4-O5-H27 -63°; C3-C4-N6-C7 -165°; C1-P2-N12-S13 -175°; C4 on N6 axial; hydrogen bond N12-H···O5 2.13 Å | 16.2 |
| 5 | C1-P2-C3-C4 133°; P2-C3-C4-O5 -66°; C3-C4-O5-H27 160°; C3-C4-N6-C7 -168°; C1-P2-N12-S13 -175°; C4 on N6 equatorial | 16.4 |

C[P@](C[C@H](O)N1CCCCC1)NS(=O)(=O)[C@@H]1C[C@]1(C)F

| conformer | shape | ΔE (kJ/mol) |
| --- | --- | --- |
| 1 | C1-P2-C3-C4 -91°; P2-C3-C4-O5 -177°; C3-C4-O5-H27 73°; C3-C4-N6-C7 70°; C1-P2-N12-S13 -169°; C4 on N6 equatorial; hydrogen bond N12-H···N6 2.23 Å | 0.0 |
| 2 | C1-P2-C3-C4 -36°; P2-C3-C4-O5 -58°; C3-C4-O5-H27 -170°; C3-C4-N6-C7 -78°; C1-P2-N12-S13 -109°; C4 on N6 equatorial; hydrogen bond N12-H···O5 2.03 Å | 0.1 |
| 3 | C1-P2-C3-C4 -176°; P2-C3-C4-O5 -77°; C3-C4-O5-H27 179°; C3-C4-N6-C7 -79°; C1-P2-N12-S13 -139°; C4 on N6 equatorial | 2.8 |
| 4 | C1-P2-C3-C4 85°; P2-C3-C4-O5 -66°; C3-C4-O5-H27 -53°; C3-C4-N6-C7 65°; C1-P2-N12-S13 64°; C4 on N6 equatorial | 4.2 |
| 5 | C1-P2-C3-C4 177°; P2-C3-C4-O5 -63°; C3-C4-O5-H27 43°; C3-C4-N6-C7 -77°; C1-P2-N12-S13 33°; C4 on N6 equatorial | 22.7 |